Distorted molecules, computed positions (Å) and forces (eV/Å, ±0.009). Atoms in the order of the SMILES, hydrogens last

CCC(C)(C)NC(C)=O

Energy above the relaxed shape: 0.283 eV

{"atoms": ["C", "C", "C", "C", "C", "N", "C", "C", "O", "H", "H", "H", "H", "H", "H", "H", "H", "H", "H", "H", "H", "H", "H", "H"],
 "positions": [[-1.948, 0.106, -1.254], [-1.475, -0.639, -0.031], [-0.311, 0.031, 0.781], [0.155, -0.899, 1.931], [-0.784, 1.327, 1.356], [0.815, 0.336, -0.121], [1.521, -0.575, -0.85], [2.571, 0.027, -1.715], [1.269, -1.764, -0.843], [-1.137, 0.359, -1.912], [-2.735, -0.408, -1.753], [-2.367, 1.124, -0.956], [-1.095, -1.633, -0.354], [-2.287, -0.81, 0.672], [-0.702, -1.123, 2.562], [0.518, -1.873, 1.445], [0.937, -0.48, 2.492], [0.027, 1.794, 1.968], [-1.071, 2.061, 0.608], [-1.666, 1.164, 2.003], [1.121, 1.316, -0.186], [3.451, -0.606, -1.663], [2.251, 0.035, -2.747], [2.837, 1.03, -1.417]],
 "forces": [[-0.337, 2.381, 1.303], [1.16, -0.973, 0.282], [-0.105, -0.739, -0.51], [-0.89, -1.901, -2.423], [0.137, 1.046, 1.096], [0.282, 0.848, 0.195], [-0.875, 0.422, 0.299], [0.736, -0.165, -0.15], [0.093, -0.411, -0.027], [0.344, -0.289, -0.492], [-0.408, -0.48, -0.516], [0.299, -1.187, -0.31], [-0.288, 0.513, 0.281], [-0.128, -0.005, 0.011], [0.031, -0.031, 0.145], [-0.484, 1.346, 0.878], [1.001, 0.684, 0.739], [-0.639, -0.336, -0.306], [-0.017, -0.045, -0.201], [0.493, 0.046, -0.223], [-0.374, -0.987, 0.114], [0.107, -0.008, -0.004], [-0.207, 0.003, -0.208], [0.074, 0.265, 0.027]]}

C/C=C/OCc1ccc(Cl)cc1

Energy above the relaxed shape: 0.522 eV

{"atoms": ["C", "C", "C", "O", "C", "C", "C", "C", "C", "Cl", "C", "C", "H", "H", "H", "H", "H", "H", "H", "H", "H", "H", "H"],
 "positions": [[1.889, 2.613, -1.087], [0.712, 1.932, -0.462], [-0.505, 2.0, -1.001], [-1.665, 1.453, -0.54], [-1.589, 0.757, 0.69], [-0.908, -0.583, 0.579], [-1.026, -1.343, -0.582], [-0.425, -2.591, -0.677], [0.297, -3.08, 0.404], [1.055, -4.634, 0.29], [0.426, -2.342, 1.573], [-0.178, -1.092, 1.649], [2.336, 3.337, -0.405], [1.601, 3.141, -1.995], [2.667, 1.894, -1.349], [0.884, 1.366, 0.442], [-0.69, 2.54, -1.921], [-1.088, 1.375, 1.441], [-2.834, 0.598, 1.057], [-1.582, -0.947, -1.42], [-0.509, -3.182, -1.577], [0.997, -2.737, 2.399], [-0.067, -0.505, 2.552]],
 "forces": [[0.042, -0.001, 0.014], [-0.032, 0.022, -0.025], [0.043, 0.023, 0.014], [-0.173, -0.147, 0.173], [-3.145, -0.422, 0.805], [-0.215, 0.034, 0.007], [-0.003, 0.01, -0.014], [0.022, -0.013, -0.014], [-0.002, 0.008, 0.027], [-0.009, 0.012, 0.003], [-0.005, -0.015, -0.052], [0.0, 0.042, 0.017], [-0.008, -0.014, -0.018], [-0.01, 0.002, -0.001], [-0.011, 0.012, 0.006], [0.018, -0.019, 0.022], [-0.01, -0.011, 0.023], [-0.201, -0.018, 0.041], [3.711, 0.492, -1.068], [-0.008, -0.003, 0.001], [-0.002, 0.013, 0.011], [0.007, -0.002, 0.018], [-0.01, -0.003, 0.011]]}

OB(O)[C@H](F)Cc1ccncc1

Energy above the relaxed shape: 0.739 eV

{"atoms": ["O", "B", "O", "C", "F", "C", "C", "C", "C", "N", "C", "C", "H", "H", "H", "H", "H", "H", "H", "H", "H"],
 "positions": [[1.33, 2.018, -1.445], [1.511, 0.676, -1.434], [2.691, 0.136, -1.033], [0.361, -0.314, -1.903], [-0.985, 0.616, -2.348], [-0.075, -1.324, -0.85], [-0.521, -0.664, 0.424], [0.369, -0.413, 1.465], [-0.084, 0.243, 2.603], [-1.343, 0.656, 2.771], [-2.192, 0.408, 1.77], [-1.834, -0.237, 0.594], [0.444, 2.245, -1.737], [3.327, 0.809, -0.78], [0.665, -0.856, -2.803], [0.776, -1.98, -0.657], [-0.882, -1.931, -1.26], [1.404, -0.722, 1.393], [0.594, 0.445, 3.421], [-3.21, 0.746, 1.918], [-2.57, -0.401, -0.182]],
 "forces": [[0.166, -0.124, 0.054], [-0.417, 0.703, -0.1], [-0.153, -0.128, -0.065], [-1.638, 0.853, -0.386], [3.242, -2.139, 1.057], [-0.648, 0.493, -0.241], [0.013, 0.025, 0.098], [0.019, -0.019, -0.026], [-0.05, 0.022, 0.014], [0.04, -0.02, -0.013], [-0.008, 0.011, 0.028], [-0.047, -0.033, -0.058], [-0.139, -0.03, -0.053], [-0.038, 0.004, -0.017], [-0.543, 0.355, -0.2], [0.107, 0.07, -0.115], [0.031, -0.05, 0.021], [0.0, -0.002, 0.003], [0.01, -0.004, 0.005], [0.025, -0.009, -0.014], [0.027, 0.024, 0.003]]}